## Computed enthalpies of isomers of C8H10FNO (isolated molecules, 298.15 K, ±0.2 kcal/mol)

isomer	relative enthalpy (kcal/mol)
C=C[C@H](CC#N)O/C=C/CF	0.0
C=C[C@H](CC#N)O/C=C\CF	1.0